## Bond dissociation enthalpy by substituent, computed (isolated molecules, 298.15 K, machine-learned potential, ±2 kJ/mol)

substituent	molecule	product	bond dissociation enthalpy (kJ/mol)
tert-butyl	CSC(C)CCC(C)(C)C	[CH2]C(CCC(C)(C)C)SC + [H]	420.9
carbamoyl	CSC(C)CCC(N)=O	[CH2]C(CCC(N)=O)SC + [H]	421.5
methoxy	COCCC(C)SC	[CH2]C(CCOC)SC + [H]	421.1
nitro	CSC(C)CC[N+](=O)[O-]	[CH2]C(CC[N+](=O)[O-])SC + [H]	423.0
ethyl	CCCCC(C)SC	[CH2]C(CCCC)SC + [H]	419.5
formyl	CSC(C)CCC=O	[CH2]C(CCC=O)SC + [H]	423.8
vinyl	C=CCCC(C)SC	[CH2]C(CCC=C)SC + [H]	420.8
isopropyl	CSC(C)CCC(C)C	[CH2]C(CCC(C)C)SC + [H]	420.6
trifluoromethyl	CSC(C)CCC(F)(F)F	[CH2]C(CCC(F)(F)F)SC + [H]	422.2
methyl	CCCC(C)SC	[CH2]C(CCC)SC + [H]	420.1
carboxy	CSC(C)CCC(=O)O	[CH2]C(CCC(=O)O)SC + [H]	422.1
hydroxy	CSC(C)CCO	[CH2]C(CCO)SC + [H]	420.6